# Computed isomers (gas phase, 298.15 K, ±3 kJ/mol)

## C8H11F3O2

{"isomer": "CC[C@@H]1CC[C@@H](OC(F)(F)F)C1=O", "relative_enthalpy_kj_per_mol": 0}
{"isomer": "FC(F)(F)O[C@@]12CCC[C@@H]1COC2", "relative_enthalpy_kj_per_mol": 22}
{"isomer": "C=CCCC(=O)C[C@@H](O)C(F)(F)F", "relative_enthalpy_kj_per_mol": 53}
{"isomer": "C=C(C)[C@@H](CC=O)COC(F)(F)F", "relative_enthalpy_kj_per_mol": 74}
{"isomer": "FC(F)(F)O[C@@]12CCCO[C@@H]1CC2", "relative_enthalpy_kj_per_mol": 86}
{"isomer": "O=C[C@@H](COC(F)(F)F)C1CCC1", "relative_enthalpy_kj_per_mol": 106}

## C14H15NO2

{"isomer": "N#Cc1ccc(CC(=O)OCC2CCC2)cc1", "relative_enthalpy_kj_per_mol": 0}
{"isomer": "CO/C(Cc1ccco1)=N/Cc1ccccc1", "relative_enthalpy_kj_per_mol": 59}